Computed positions (Å) and forces (eV/Å, ±0.009), distorted molecules. Atoms in the order of the SMILES, hydrogens last

COC[C@H]1C[C@H]1C(N)=O

Energy above the relaxed shape: 0.279 eV

atom	x (Å)	y (Å)	z (Å)	Fx (eV/Å)	Fy (eV/Å)	Fz (eV/Å)
C1	-1.630	-1.437	0.704	0.525	0.599	0.896
O2	-1.227	-1.881	-0.557	-0.393	-0.085	-0.119
C3	-0.628	-0.885	-1.347	-0.194	0.184	-0.247
C4	0.768	-0.620	-0.919	1.748	0.054	-0.047
C5	1.509	0.609	-1.406	-0.577	-0.835	0.841
C6	1.178	0.488	0.047	0.746	-0.063	1.090
C7	0.150	1.423	0.649	1.396	-1.975	-1.896
N8	0.261	1.563	1.955	-1.461	1.669	3.001
O9	-0.709	1.914	-0.042	-0.873	0.847	-0.150
H10	-0.775	-1.192	1.369	-0.184	-0.372	-0.315
H11	-2.203	-2.236	1.155	-0.132	-0.059	0.085
H12	-2.210	-0.506	0.689	-0.216	-0.211	-0.369
H13	-1.204	0.048	-1.372	-0.052	-0.164	0.200
H14	-0.626	-1.286	-2.353	0.093	-0.098	-0.199
H15	1.418	-1.512	-0.863	-0.628	0.486	0.127
H16	0.916	1.302	-1.918	-0.670	0.962	-0.703
H17	2.529	0.554	-1.677	0.716	-0.196	-0.298
H18	2.036	0.245	0.721	-0.866	0.141	-0.641
H19	0.939	1.114	2.559	-0.274	0.147	-0.633
H20	-0.469	2.169	2.406	1.296	-1.031	-0.623

O=P(O)(O)[C@H]1CCC[C@@H](Br)C1

Energy above the relaxed shape: 1.676 eV

atom	x (Å)	y (Å)	z (Å)	Fx (eV/Å)	Fy (eV/Å)	Fz (eV/Å)
O1	3.323	-0.860	0.592	-3.852	2.228	0.990
P2	2.087	0.017	0.941	3.663	0.924	-0.246
O3	2.509	1.649	1.017	2.198	-1.957	0.421
O4	1.422	-0.287	2.371	1.108	-0.741	-0.290
C5	0.645	0.161	-0.146	2.726	-2.781	2.190
C6	0.239	-1.255	-0.416	-6.943	1.345	3.081
C7	-1.032	-1.185	-1.348	1.585	-2.377	-0.684
C8	-2.103	-0.281	-0.790	-0.809	-1.049	-1.294
C9	-1.538	1.077	-0.570	-0.251	0.268	-0.065
Br10	-2.957	2.239	0.122	0.181	0.041	-0.045
C11	-0.374	1.011	0.426	-1.292	3.251	-1.975
H12	3.525	1.707	1.185	-2.726	-0.247	-0.466
H13	2.032	-0.930	2.785	-0.542	0.369	0.077
H14	1.149	0.463	-0.989	0.558	1.490	-2.350
H15	0.959	-1.791	-0.827	3.240	-2.636	-1.569
H16	-0.248	-1.752	0.592	1.719	0.965	-2.189
H17	-0.727	-0.895	-2.377	-0.117	0.267	0.591
H18	-1.317	-2.282	-1.497	-0.315	1.489	0.335
H19	-2.510	-0.693	0.112	-0.082	-0.160	0.748
H20	-2.939	-0.296	-1.508	0.219	0.382	0.262
H21	-1.258	1.497	-1.549	0.095	0.101	0.555
H22	-0.027	2.053	0.525	0.099	-0.479	0.305
H23	-0.747	0.681	1.340	-0.461	-0.691	1.620